# Calculated vibrations (gas phase, harmonic)

## C=C(C)C[SiH2]C(F)F, C5H10F2Si

Vibrational wavenumbers, cm⁻¹: 40, 48, 73, 124, 161, 196, 283, 294, 373, 419, 467, 499, 575, 622, 671, 734, 776, 808, 844, 886, 910, 954, 994, 1020, 1050, 1068, 1115, 1145, 1197, 1315, 1353, 1369, 1416, 1445, 1458, 1490, 1502, 1697, 2256, 2270, 3029, 3038, 3077, 3088, 3094, 3131, 3141, 3232
Zero-point energy: 363.3 kJ/mol
Entropy at 298.15 K (vibrations below 60 cm^-1 counted as 60): 419.4 J/(mol K)
Rotational constants (GHz): 2.744, 0.946, 0.843

## C=C(C)C[SiH2]C1CC1, C7H14Si

Vibrational wavenumbers, cm⁻¹: 33, 45, 73, 122, 165, 194, 238, 300, 375, 420, 473, 560, 612, 674, 706, 743, 801, 816, 834, 848, 878, 894, 906, 931, 963, 995, 1019, 1039, 1065, 1068, 1086, 1136, 1143, 1190, 1205, 1217, 1315, 1324, 1414, 1443, 1458, 1480, 1489, 1502, 1513, 1696, 2217, 2224, 3028, 3032, 3086, 3088, 3129, 3136, 3141, 3141, 3156, 3221, 3230, 3235
Zero-point energy: 493.2 kJ/mol
Entropy at 298.15 K (vibrations below 60 cm^-1 counted as 60): 420.5 J/(mol K)
Rotational constants (GHz): 3.120, 0.923, 0.824

## C=C(C)C[SiH2]N(C)C, C6H15NSi

Vibrational wavenumbers, cm⁻¹: 14, 46, 68, 110, 151, 186, 221, 224, 278, 300, 359, 376, 418, 474, 572, 628, 690, 742, 746, 829, 848, 890, 927, 943, 995, 1018, 1032, 1066, 1098, 1128, 1139, 1177, 1188, 1231, 1315, 1338, 1414, 1438, 1451, 1456, 1477, 1488, 1488, 1496, 1502, 1516, 1535, 1696, 2227, 2237, 2979, 2989, 3017, 3028, 3035, 3043, 3073, 3086, 3098, 3109, 3128, 3138, 3226
Zero-point energy: 521.2 kJ/mol
Entropy at 298.15 K (vibrations below 60 cm^-1 counted as 60): 439.3 J/(mol K)
Rotational constants (GHz): 2.321, 1.102, 1.010

## C=C(C)C[SiH2]c1ccc(C#N)cc1, C11H13NSi

Vibrational wavenumbers, cm⁻¹: 31, 37, 51, 89, 104, 134, 167, 206, 215, 258, 336, 371, 395, 420, 427, 486, 544, 553, 566, 570, 649, 661, 703, 719, 745, 790, 816, 841, 859, 865, 885, 900, 953, 981, 992, 995, 1021, 1042, 1066, 1125, 1130, 1141, 1183, 1204, 1226, 1288, 1314, 1339, 1413, 1419, 1446, 1456, 1487, 1500, 1534, 1587, 1646, 1696, 2234, 2249, 2281, 3026, 3038, 3087, 3092, 3128, 3142, 3172, 3179, 3206, 3207, 3231
Zero-point energy: 537.4 kJ/mol
Entropy at 298.15 K (vibrations below 60 cm^-1 counted as 60): 488.6 J/(mol K)
Rotational constants (GHz): 1.386, 0.379, 0.342